A distorted molecule, calculated positions (bohr) and forces (hartree/bohr, ±0.00018). Atoms in the order of the SMILES, hydrogens last

CC(=N)NC(C)=O:

Energy above the relaxed shape: 0.0080 hartree

Positions:
C1 1.779 -2.220 2.647
C2 0.425 0.264 2.492
N3 0.129 1.884 4.284
N4 -0.567 0.968 0.085
C5 -0.517 -0.257 -2.186
C6 -1.643 1.262 -4.274
O7 0.493 -2.224 -2.506
H8 3.366 -2.241 1.375
H9 2.377 -2.451 4.596
H10 0.491 -3.698 2.115
H11 0.817 1.229 5.851
H12 -1.407 2.725 0.160
H13 -0.194 2.297 -5.282
H14 -2.609 -0.129 -5.559
H15 -3.085 2.645 -3.641

Forces:
C1 -0.0083 0.0116 0.0104
C2 -0.0014 0.0141 -0.0068
N3 -0.0190 0.0016 -0.0548
N4 -0.0073 0.0264 0.0348
C5 -0.0040 0.0419 0.0109
C6 -0.0351 -0.0061 -0.0172
O7 0.0185 -0.0491 -0.0100
H8 0.0049 -0.0019 -0.0039
H9 0.0026 -0.0033 0.0000
H10 -0.0017 -0.0087 -0.0028
H11 0.0182 -0.0150 0.0363
H12 0.0074 -0.0181 -0.0011
H13 0.0035 -0.0021 -0.0026
H14 0.0125 0.0174 0.0087
H15 0.0092 -0.0087 -0.0017